Calculated isomers (isolated molecules, 298.15 K)

**C15H19NOS (±0.012 eV)**

{"isomer": "O=C(Nc1ccccc1)[C@@H]1CS[C@H]2CCC[C@@H]2C1", "delta_h_relative_to_the_lowest_isomer_listed_ev": 0.000}
{"isomer": "O=C(Nc1ccccc1)[C@@H]1CS[C@H]2CCC[C@H]2C1", "delta_h_relative_to_the_lowest_isomer_listed_ev": 0.023}
{"isomer": "O=C(Nc1ccccc1)[C@@H]1CS[C@@H]2CCC[C@@H]2C1", "delta_h_relative_to_the_lowest_isomer_listed_ev": 0.035}
{"isomer": "O=C(Nc1ccccc1)[C@@H]1CS[C@@H]2CCC[C@H]2C1", "delta_h_relative_to_the_lowest_isomer_listed_ev": 0.206}

**C15H18O (±0.011 eV)**

{"isomer": "COC/C=C/C=C/C=C\\c1ccc(C)cc1", "delta_h_relative_to_the_lowest_isomer_listed_ev": 0.105}
{"isomer": "COC/C=C/C=C\\C=C\\c1ccc(C)cc1", "delta_h_relative_to_the_lowest_isomer_listed_ev": 0.056}
{"isomer": "COC/C=C/C=C/C=C/c1ccc(C)cc1", "delta_h_relative_to_the_lowest_isomer_listed_ev": 0.000}
{"isomer": "COC/C=C/C=C\\C=C/c1ccc(C)cc1", "delta_h_relative_to_the_lowest_isomer_listed_ev": 0.177}

**C9H18 (±0.008 eV)**

{"isomer": "CC[C@@H]1CC[C@@H](CC)C1", "delta_h_relative_to_the_lowest_isomer_listed_ev": 0.004}
{"isomer": "CC[C@@H]1CC[C@H](CC)C1", "delta_h_relative_to_the_lowest_isomer_listed_ev": 0.000}

**C7H8O4 (±0.02 eV)**

{"isomer": "O=C(O)/C=C(\\C(=O)O)C1CC1", "delta_h_relative_to_the_lowest_isomer_listed_ev": 1.211}
{"isomer": "O=C(O)C1=CCC[C@@H]1C(=O)O", "delta_h_relative_to_the_lowest_isomer_listed_ev": 0.000}
{"isomer": "O=C[C@@H]1C(=O)OC[C@H]1[C@@H]1CO1", "delta_h_relative_to_the_lowest_isomer_listed_ev": 2.193}
{"isomer": "C=C[C@@H]1C(=O)OC[C@H]1C(=O)O", "delta_h_relative_to_the_lowest_isomer_listed_ev": 0.684}
{"isomer": "CC(=O)C[C@@H]1CC(=O)OC1=O", "delta_h_relative_to_the_lowest_isomer_listed_ev": 0.079}
{"isomer": "CC(=O)O[C@@H]1C=C(C(=O)O)C1", "delta_h_relative_to_the_lowest_isomer_listed_ev": 1.426}
{"isomer": "COC(=O)C1=C[C@@H](C(=O)O)C1", "delta_h_relative_to_the_lowest_isomer_listed_ev": 1.602}
{"isomer": "O=C(O)C[C@@H]1C=C(C(=O)O)C1", "delta_h_relative_to_the_lowest_isomer_listed_ev": 1.072}

**C13H16F3N7 (±0.014 eV)**

{"isomer": "NNc1nc(C[C@@H]2C[C@@H](N)CN2C(F)(F)F)cc2nnccc12", "delta_h_relative_to_the_lowest_isomer_listed_ev": 0.000}
{"isomer": "NNc1nc(C[C@@H]2C[C@H](N)CN2C(F)(F)F)cc2nnccc12", "delta_h_relative_to_the_lowest_isomer_listed_ev": 0.009}

**C7H13FO2S (±0.009 eV)**

{"isomer": "CS(=O)(=O)[C@@H]1CCC[C@@H](F)C1", "delta_h_relative_to_the_lowest_isomer_listed_ev": 0.000}
{"isomer": "CS(=O)(=O)[C@@H]1CCC[C@H](F)C1", "delta_h_relative_to_the_lowest_isomer_listed_ev": 0.037}